## Tautomeric equilibria (computed, gas phase, 298.15 K, from a machine-learned potential, ±3 kJ/mol)

tautomer A: tautomer B; ΔH (A to B) (kJ/mol); ΔG (A to B) (kJ/mol)
CC(C)(C)C=CC=C(O)CS(C)(=O)=O: CC(C)(C)CC=CC(=O)CS(C)(=O)=O; -33.8; -34.0
CC(C)(C)C=CCC(O)=CS(C)(=O)=O: CC(C)(C)CC=CC(=O)CS(C)(=O)=O; -29.5; -31.1
CC(C)(C)C=CCC(=O)CS(C)(=O)=O: CC(C)(C)CC=CC(=O)CS(C)(=O)=O; -11.7; -10.6
CC(C)(C)CC=CC(O)=CS(C)(=O)=O: CC(C)(C)CC=CC(=O)CS(C)(=O)=O; -16.0; -16.9
COc1ccc2[nH]c(O)nc2c1: COc1ccc2nc(O)[nH]c2c1; 1.6; 1.6
COc1ccc2[nH]c(=O)[nH]c2c1: COc1ccc2nc(O)[nH]c2c1; 47.8; 48.8
CCC1=C(O)CCC(CN)C1: CCC1CC(CN)CCC1=O; -38.8; -37.5
CCC1CC(CN)CC=C1O: CCC1CC(CN)CCC1=O; -44.2; -44.1
CC(=O)N=C1C=CNC(=Cc2ccccc2)N1: CC(=O)Nc1ccnc(Cc2ccccc2)n1; -84.6; -85.3
CC(=O)NC1=CC=NC(=Cc2ccccc2)N1: CC(=O)Nc1ccnc(Cc2ccccc2)n1; -93.7; -93.3
CC(O)=Nc1ccnc(Cc2ccccc2)n1: CC(=O)Nc1ccnc(Cc2ccccc2)n1; -26.7; -30.3
CC(=O)NC1=NC(=Cc2ccccc2)NC=C1: CC(=O)Nc1ccnc(Cc2ccccc2)n1; -78.4; -77.5
COC(O)=CNS(=O)(=O)c1cccc(SC)c1: COC(=O)CNS(=O)(=O)c1cccc(SC)c1; -93.4; -93.6
C=CCN=CC=C(O)O: C=CCN=CCC(=O)O; -33.4; -34.8
C=CCNC=CC(=O)O: C=CCN=CCC(=O)O; 26.1; 24.9
C#Cc1cccc(S(=O)(=O)NC=C(O)OC)c1: C#Cc1cccc(S(=O)(=O)NCC(=O)OC)c1; -101.2; -100.8
C#CCC(C=CO)CC#N: C#CCC(CC#N)CC=O; -37.4; -36.6
CC(C)=C1C=C(Cc2ccccc2)C=C(CO)N1: CC(C)c1cc(Cc2ccccc2)cc(CO)n1; -96.4; -91.9
CS(=O)(=O)c1ncc(Br)[nH]1: CS(=O)(=O)c1nc(Br)c[nH]1; -5.3; -5.0
Fc1ccc(CC2=CC=CC(=S)C2)cc1: Fc1ccc(Cc2cccc(S)c2)cc1; -96.6; -97.0
Fc1ccc(C=C2C=C(S)C=CC2)cc1: Fc1ccc(Cc2cccc(S)c2)cc1; -116.9; -114.7
Fc1ccc(C=C2C=CCC(=S)C2)cc1: Fc1ccc(Cc2cccc(S)c2)cc1; -115.7; -117.7
Fc1ccc(CC2=CC(=S)C=CC2)cc1: Fc1ccc(Cc2cccc(S)c2)cc1; -82.3; -84.1
CC(=O)OCOC(O)C(=N)O: CC(=O)OCOC(=O)C(N)O; -41.6; -45.3
C=C(O)OCOC(O)C(N)=O: CC(=O)OCOC(=O)C(N)O; -90.5; -95.7
CC(=O)OCOC(O)=C(N)O: CC(=O)OCOC(=O)C(N)O; -98.4; -99.6
C=C(O)OCOC(=O)C(N)O: CC(=O)OCOC(=O)C(N)O; -107.5; -109.9